# Conformers, calculated (gas phase, atoms numbered as in the SMILES, hydrogens last, ±0.4 kJ/mol)

## CCOc1ccccc1N[C@@H]1CCc2ccccc21

conformer: shape | relative energy (kJ/mol)
- 1: C1-C2-O3-C4 180°; C2-O3-C4-C5 1°; C8-C9-N10-C11 20°; C9-N10-C11-C12 -92° | 0.0
- 2: C1-C2-O3-C4 -180°; C2-O3-C4-C5 -1°; C8-C9-N10-C11 -9°; C9-N10-C11-C12 74° | 3.9
- 3: C1-C2-O3-C4 -180°; C2-O3-C4-C5 0°; C8-C9-N10-C11 -13°; C9-N10-C11-C12 76° | 4.0
- 4: C1-C2-O3-C4 175°; C2-O3-C4-C5 89°; C8-C9-N10-C11 19°; C9-N10-C11-C12 -168° | 5.3
- 5: C1-C2-O3-C4 79°; C2-O3-C4-C5 3°; C8-C9-N10-C11 27°; C9-N10-C11-C12 51° | 6.1

## CCOc1ccccc1NNC[C@@H]1CCCN(C#N)C1

- 1: C1-C2-O3-C4 77°; C2-O3-C4-C5 5°; C8-C9-N10-N11 -28°; C9-N10-N11-C12 -86°; N10-N11-C12-C13 178° | 0.0
- 2: C1-C2-O3-C4 177°; C2-O3-C4-C5 90°; C8-C9-N10-N11 20°; C9-N10-N11-C12 -154°; N10-N11-C12-C13 68° | 1.7
- 3: C1-C2-O3-C4 76°; C2-O3-C4-C5 7°; C8-C9-N10-N11 -22°; C9-N10-N11-C12 94°; N10-N11-C12-C13 173° | 5.0
- 4: C1-C2-O3-C4 -78°; C2-O3-C4-C5 -5°; C8-C9-N10-N11 34°; C9-N10-N11-C12 52°; N10-N11-C12-C13 180° | 8.4
- 5: C1-C2-O3-C4 75°; C2-O3-C4-C5 10°; C8-C9-N10-N11 118°; C9-N10-N11-C12 155°; N10-N11-C12-C13 -66° | 21.0

## CCOc1ccccc1SCBr

- 1: C1-C2-O3-C4 178°; C2-O3-C4-C5 4°; C8-C9-S10-C11 120°; C9-S10-C11-Br12 -65° | 0.0
- 2: C1-C2-O3-C4 74°; C2-O3-C4-C5 11°; C8-C9-S10-C11 118°; C9-S10-C11-Br12 -67° | 5.3
- 3: C1-C2-O3-C4 173°; C2-O3-C4-C5 11°; C8-C9-S10-C11 -83°; C9-S10-C11-Br12 -72° | 6.5
- 4: C1-C2-O3-C4 172°; C2-O3-C4-C5 92°; C8-C9-S10-C11 118°; C9-S10-C11-Br12 -68° | 7.5

## CCOc1cccnc1C

- 1: C1-C2-O3-C4 -180°; C2-O3-C4-C5 -1° | 0.0
- 2: C1-C2-O3-C4 79°; C2-O3-C4-C5 3° | 5.2